Calculated enthalpies of homolysis of SC1CN1 (gas phase, 298.15 K, from a machine-learned potential, ±0.4 kcal/mol)

bond	radicals formed	enthalpy of homolysis (kcal/mol)
C-S	[SH] + [CH]1CN1	81.3
S-H	[S]C1CN1 + [H]	83.7
C-H	S[C]1CN1 + [H]	100.7
C-H	SC1[CH]N1 + [H]	104.6
N-H	SC1C[N]1 + [H]	95.3